Calculated conformers (isolated molecules, atoms numbered as in the SMILES, hydrogens last, ±0.004 eV)

**C1C[C@H]2CO[C@H]3OCNC[C@H]3C[C@H]2C1**

conformer	shape	ΔE (eV)
1	O5 on C6 equatorial; C12 on C11 axial	0.000
2	O5 on C6 axial; C12 on C11 equatorial	0.119
3	differs in other angles	0.331

**C1C[C@H]2CO[C@@H]3OCNC[C@H]3C[C@H]2C1**

conformer	shape	ΔE (eV)
1	O5 on C6 equatorial; C12 on C11 equatorial	0.000
2	O5 on C6 equatorial; C12 on C11 equatorial	0.051
3	O5 on C6 equatorial; C12 on C11 equatorial	0.152
4	differs in other angles	0.254